Computed conformers (isolated molecules, atoms numbered as in the SMILES, hydrogens last, from a machine-learned potential, ±0.004 eV)

C/C(=C\c1ccc(C#N)cc1)c1ccccc1:

conformer: shape | relative energy (eV)
1: C2-C3-C4-C5 142°; C1-C2-C12-C13 34° | 0.000
2: C2-C3-C4-C5 -140°; C1-C2-C12-C13 -145° | 0.006

C/C(=C/c1ccc(C(F)(F)F)cc1)CCl:

1: C2-C3-C4-C5 -44°; C6-C7-C8-F9 -41°; C1-C2-C14-Cl15 -76° | 0.000
2: C2-C3-C4-C5 128°; C6-C7-C8-F9 -48°; C1-C2-C14-Cl15 61° | 0.067

C/C(=C\c1ccc(C(F)(F)F)cc1)CCl:

1: C2-C3-C4-C5 141°; C6-C7-C8-F9 17°; C1-C2-C14-Cl15 64° | 0.000
2: C2-C3-C4-C5 -140°; C6-C7-C8-F9 45°; C1-C2-C14-Cl15 -65° | 0.000
3: C2-C3-C4-C5 -90°; C6-C7-C8-F9 -31°; C1-C2-C14-Cl15 -180° | 0.101

C/C(=C\c1ccc(C(F)(F)F)cc1)CO:

1: C2-C3-C4-C5 41°; C6-C7-C8-F9 -1°; C1-C2-C14-O15 -60°; C2-C14-O15-H26 -63° | 0.000
2: C2-C3-C4-C5 141°; C6-C7-C8-F9 -49°; C1-C2-C14-O15 -177°; C2-C14-O15-H26 68° | 0.015
3: C2-C3-C4-C5 -141°; C6-C7-C8-F9 165°; C1-C2-C14-O15 -56°; C2-C14-O15-H26 171° | 0.034
4: C2-C3-C4-C5 42°; C6-C7-C8-F9 -127°; C1-C2-C14-O15 -59°; C2-C14-O15-H26 75° | 0.051
5: C2-C3-C4-C5 -91°; C6-C7-C8-F9 -151°; C1-C2-C14-O15 -180°; C2-C14-O15-H26 178° | 0.085

C/C(=C/c1ccc(C(F)(F)F)cc1)P(C)C:

1: C2-C3-C4-C5 -44°; C6-C7-C8-F9 34°; C1-C2-P14-C15 129° | 0.000
2: C2-C3-C4-C5 -42°; C6-C7-C8-F9 -128°; C1-C2-P14-C15 129° | 0.001
3: C2-C3-C4-C5 -50°; C6-C7-C8-F9 -106°; C1-C2-P14-C15 132° | 0.004
4: C2-C3-C4-C5 -41°; C6-C7-C8-F9 -67°; C1-C2-P14-C15 -71° | 0.009
5: C2-C3-C4-C5 -82°; C6-C7-C8-F9 75°; C1-C2-P14-C15 -84° | 0.153

C/C(=C\c1ccc(C(F)(F)F)cc1)P(C)C:

1: C2-C3-C4-C5 -142°; C6-C7-C8-F9 -88°; C1-C2-P14-C15 -165° | 0.000
2: C2-C3-C4-C5 35°; C6-C7-C8-F9 37°; C1-C2-P14-C15 -65° | 0.001
3: C2-C3-C4-C5 -40°; C6-C7-C8-F9 -60°; C1-C2-P14-C15 -57° | 0.010
4: C2-C3-C4-C5 141°; C6-C7-C8-F9 -92°; C1-C2-P14-C15 -70° | 0.013
5: C2-C3-C4-C5 -40°; C6-C7-C8-F9 15°; C1-C2-P14-C15 -174° | 0.013